Bonds broken and formed (calculated, isolated molecules, 298.15 K, bond dissociation enthalpies in kJ/mol, machine-learned potential, ±2 kJ/mol)

NC(C=O)c1ccoc1 + hydrogen, [H][H] -> O=CCc1ccoc1 + ammonia, N
Broken: C-N in NC(C=O)c1ccoc1 279.6, H-H in hydrogen, [H][H] 435.4
Formed: C-H in O=CCc1ccoc1 336.1, N-H in ammonia, N 448.6
ΔH = 715.0 - 784.7 = -69.7 kJ/mol